Isomers, computed (gas phase, 298.15 K):

C6H5FN4O2 (±0.02 eV)

isomer: ΔH relative to the lowest isomer listed (eV)
- CCOc1nnc2onc(F)c2n1: 1.408
- CC(=O)c1nnnc(C(N)=O)c1F: 0.000

C6H7NO (±0.016 eV)

- C#C/C(CC=C)=N\O: 3.129
- C#CC(=N)C[C@H]1CO1: 2.574
- C#C[C@H](O)CCC#N: 1.267
- CC#CC[C@H](O)C#N: 1.185
- C#CC[C@H](O)CC#N: 1.132
- C=C(C)CC(=O)C#N: 0.337
- C=CC(=O)CCC#N: 0.007
- C=C(C)C(=O)CC#N: 0.000

C10H15N6O2PS (±0.04 eV)

- CCn1nnc([N+](=O)[O-])c1CNc1scnc1P(C)C: 2.709
- Cc1ncc(NS(=O)(=O)c2cnn[nH]2)c(CP(C)C)n1: 0.000